Isomers (calculated, isolated molecules, 298.15 K):

**C11H16N4O2 (±3 kJ/mol)**

{"isomer": "O=C(NCC[C@@H]1CCCO1)Nc1ccnnc1", "relative_enthalpy_kj_per_mol": 0.0}
{"isomer": "NCC1(OC(=O)c2ccnnc2)CCNCC1", "relative_enthalpy_kj_per_mol": 35.3}

**C7H9NO2S (±2 kJ/mol)**

{"isomer": "C[S@@](=O)[N@@]1C[C@@H]1c1ccco1", "relative_enthalpy_kj_per_mol": 246.8}
{"isomer": "N[C@@H](O)C(=O)Cc1cccs1", "relative_enthalpy_kj_per_mol": 38.0}
{"isomer": "C=C[C@@H](OC(=O)CC#N)SC", "relative_enthalpy_kj_per_mol": 96.9}
{"isomer": "O=C[C@@]12CCCS[C@]1(C=O)N2", "relative_enthalpy_kj_per_mol": 161.6}
{"isomer": "CCc1csc(C(=O)OC)n1", "relative_enthalpy_kj_per_mol": 3.1}
{"isomer": "C[C@@H](Nc1cccs1)C(=O)O", "relative_enthalpy_kj_per_mol": 0.0}

**C16H25N5OS (±4 kJ/mol)**

{"isomer": "CC(=O)NC#C[C@@H]1[C@H](SCn2ncnn2)CCC[C@@H]1C(C)(C)C", "relative_enthalpy_kj_per_mol": 206.4}
{"isomer": "CC[C@@H]1CN[C@@]23[C@H](CCC[C@H]2NC(=O)c2nnsn2)CC[C@@H]3C1", "relative_enthalpy_kj_per_mol": 0.0}
{"isomer": "NC[C@@H]1C[C@@H]2CC[C@@](N)(CNc3cccnc3S)[C@@H](/C=N\\O)[C@H]12", "relative_enthalpy_kj_per_mol": 203.7}

**C10H13N3O2S2 (±1.1 kJ/mol)**

{"isomer": "O=C(Cc1nnns1)[C@@H]1CO[C@@H]2CCS[C@@H]2C1", "relative_enthalpy_kj_per_mol": 0.3}
{"isomer": "O=C(Cc1nnns1)[C@@H]1CO[C@H]2CCS[C@@H]2C1", "relative_enthalpy_kj_per_mol": 13.2}
{"isomer": "O=C(Cc1nnns1)[C@@H]1CO[C@@H]2CCS[C@H]2C1", "relative_enthalpy_kj_per_mol": 12.7}
{"isomer": "O=C(Cc1nnns1)[C@@H]1CO[C@H]2CCS[C@H]2C1", "relative_enthalpy_kj_per_mol": 0.0}

**C13H11NO (±3 kJ/mol)**

{"isomer": "O=Cc1ccncc1Cc1ccccc1", "relative_enthalpy_kj_per_mol": 27.9}
{"isomer": "O=Cc1cnccc1Cc1ccccc1", "relative_enthalpy_kj_per_mol": 20.1}
{"isomer": "CC(=O)c1cnccc1-c1ccccc1", "relative_enthalpy_kj_per_mol": 0.0}
{"isomer": "CC(=O)c1ccncc1-c1ccccc1", "relative_enthalpy_kj_per_mol": 2.2}

**C18H26N2O2 (±1.3 kJ/mol)**

{"isomer": "C[C@@]1(N[C@H]2CC[C@H](CC(=O)c3ccccc3)CN2)CCOC1", "relative_enthalpy_kj_per_mol": 0.0}
{"isomer": "C[C@@]1(N[C@H]2CC[C@@H](CC(=O)c3ccccc3)CN2)CCOC1", "relative_enthalpy_kj_per_mol": 1.6}
{"isomer": "C[C@@]1(N[C@@H]2CC[C@@H](CC(=O)c3ccccc3)CN2)CCOC1", "relative_enthalpy_kj_per_mol": 1.6}
{"isomer": "C[C@@]1(N[C@@H]2CC[C@H](CC(=O)c3ccccc3)CN2)CCOC1", "relative_enthalpy_kj_per_mol": 10.4}